**Calculated reaction energies (gas phase, 298.15 K, ±3 kJ/mol)**

| reaction | heat of reaction (kJ/mol) | ΔG (kJ/mol) |
| --- | --- | --- |
| CC(=O)CC(Br)CCC1CO1 → CC(=O)C=CCCC1CO1 + Br (hydrogen bromide) | 69 | 20 |
| CC(=O)CC(Br)CCC1CO1 + CN (methylamine) → CN=C(C)CC(Br)CCC1CO1 + O (water) | 1 | 4 |
| CC(=O)CC(Br)CCC1CO1 + CO (methanol) → COC(C)(O)CC(Br)CCC1CO1 | -26 | 30 |
| CC(=O)CC(Br)CCC1CO1 + O (water) → CC(O)(O)CC(Br)CCC1CO1 | -21 | 29 |
| CC(=O)CC(Br)CCC1CO1 + C#N (hydrogen cyanide) → CC(O)(C#N)CC(Br)CCC1CO1 | -42 | 7 |
| CC(=O)CC(Br)CCC1CO1 + N (ammonia) → CC(=O)CC(N)CCC1CO1 + Br (hydrogen bromide) | 21 | 23 |
| CC(=O)CC(Br)CCC1CO1 + ClCl (chlorine) → CC(=O)CC(Br)C(Cl)CC1CO1 + Cl (hydrogen chloride) | -118 | -117 |
| CC(=O)CC(Br)CCC1CO1 + [H][H] (hydrogen) → CC(O)CC(Br)CCC1CO1 | -59 | -23 |
| CC(=O)CCC(C)Br + ClCl (chlorine) → CC(=O)CC(Cl)C(C)Br + Cl (hydrogen chloride) | -120 | -116 |
| CC(=O)CCC(C)Br + N (ammonia) → CC(=O)CCC(C)N + Br (hydrogen bromide) | 23 | 27 |
| CC(=O)CCC(C)Br + Cl (hydrogen chloride) → CC(=O)CCC(C)Cl + Br (hydrogen bromide) | 8 | 7 |
| CC(=O)CCC(C)Br → C=CCCC(C)=O + Br (hydrogen bromide) | 88 | 41 |
| CC(=O)CCC(C)Br + O (water) → CC(Br)CCC(C)(O)O | -16 | 34 |
| CC(=O)CCC(C)Br → CC=CCC(C)=O + Br (hydrogen bromide) | 82 | 34 |
| CC(=O)CCC(C)Br + CN (methylamine) → CN=C(C)CCC(C)Br + O (water) | 7 | 11 |
| CC(=O)CCC(C)Br + [H][H] (hydrogen) → CC(O)CCC(C)Br | -53 | -15 |
| CC(=O)CCCC(Br)C(F)(F)F + NO (hydroxylamine) → CC(CCCC(Br)C(F)(F)F)=NO + O (water) | -43 | -35 |
| CC(=O)CCCC(Br)C(F)(F)F + Cl (hydrogen chloride) → CC(=O)CCCC(Cl)C(F)(F)F + Br (hydrogen bromide) | 7 | 7 |
| CC(=O)CCCC(Br)C(F)(F)F + CO (methanol) → COC(C)(O)CCCC(Br)C(F)(F)F | -34 | 26 |
| CC(=O)CCCC(Br)C(F)(F)F + C#N (hydrogen cyanide) → CC(O)(C#N)CCCC(Br)C(F)(F)F | -41 | 9 |
| CC(=O)CCCC(Br)C(F)(F)F + [H][H] (hydrogen) → CC(O)CCCC(Br)C(F)(F)F | -56 | -16 |
| CC(=O)CCCC(Br)C(F)(F)F + C (methane) → CC(=O)CCCCBr + CC(F)(F)F | -6 | -15 |
| CC(=O)CCCC(Br)C(F)(F)F + ClCl (chlorine) → O=C(CCl)CCCC(Br)C(F)(F)F + Cl (hydrogen chloride) | -102 | -97 |
| CC(=O)CCCC(Br)C(F)(F)F + ClCl (chlorine) → CC(=O)CCC(Cl)C(Br)C(F)(F)F + Cl (hydrogen chloride) | -114 | -109 |
| CC(=O)NCCC(Br)c1ccncc1 + ClCl (chlorine) → O=C(CCl)NCCC(Br)c1ccncc1 + Cl (hydrogen chloride) | -112 | -106 |
| CC(=O)NCCC(Br)c1ccncc1 + Cl (hydrogen chloride) → CC(=O)NCCC(Cl)c1ccncc1 + Br (hydrogen bromide) | 9 | 8 |
| CC(=O)NCCC(Br)c1ccncc1 + O (water) → CC(=O)O (acetic acid) + NCCC(Br)c1ccncc1 | 25 | 17 |
| CC(=O)NCCC(Br)c1ccncc1 + N (ammonia) → CC(=O)NCCC(N)c1ccncc1 + Br (hydrogen bromide) | 16 | 19 |
| CC(=O)NCCC(Br)c1ccncc1 + ClCl (chlorine) → CC(=O)NCCC(Br)c1ccnc(Cl)c1 + Cl (hydrogen chloride) | -130 | -125 |
| CC(=O)NCCC(Br)c1ccncc1 + ClCl (chlorine) → CC(=O)NCC(Cl)C(Br)c1ccncc1 + Cl (hydrogen chloride) | -120 | -117 |
| CC(=O)NCCC(Br)c1ccncc1 + O[N+](=O)[O-] (nitric acid) → CC(=O)NCCC(Br)c1ccncc1[N+](=O)[O-] + O (water) | -109 | -101 |
| CC(=O)NCCC(Br)c1ccncc1 + C (methane) → BrCc1ccncc1 + CCCNC(C)=O | 27 | 11 |